## Calculated geometry (isolated molecules, Å, at the energy minimum)

### O=C(NCCO)c1cccc(CO)c1, C10H13NO3

27
C10H13NO3
H 0.743 -1.221 -1.047
C -1.644 -1.873 -3.184
H 3.002 2.796 2.115
H 0.990 2.622 3.326
C -0.677 1.383 2.774
C -1.197 0.510 1.830
C -1.073 -0.761 -0.284
O 3.654 1.318 0.802
H -1.169 -3.194 -1.568
H 0.215 -2.762 -2.581
H -2.176 0.069 1.948
C 0.584 1.943 2.587
C 1.328 1.644 1.450
C -0.452 0.186 0.696
C 2.680 2.265 1.216
H -1.323 -0.874 -3.500
C 0.801 0.761 0.508
H 2.626 2.990 0.405
H 3.747 0.668 1.501
C -0.687 -2.377 -2.108
N -0.243 -1.355 -1.166
H -1.250 1.626 3.657
H 1.388 0.559 -0.379
H -1.570 -2.535 -4.047
O -2.281 -0.975 -0.273
O -2.993 -1.886 -2.788
H -3.023 -1.527 -1.890

Rotational constants (GHz): 1.295, 0.342, 0.282

### O=C(NCCO)c1cccc(Cl)c1, C9H10ClNO2

23
C9H10ClNO2
H -0.743 0.815 -1.342
H 2.297 -1.359 -1.701
H 0.450 1.210 -3.225
C -0.214 0.083 1.030
Cl -3.160 2.361 2.461
N 0.210 0.506 -1.315
O 1.771 -0.574 -0.089
H -0.710 -1.530 3.968
C 0.678 -0.023 -0.166
O 2.315 -1.501 -2.659
C -1.180 1.080 1.158
C 1.234 -0.789 -3.207
C -1.814 0.182 3.314
C 0.995 0.561 -2.542
H 1.958 1.022 -2.325
H 0.306 -1.372 -3.167
H 1.472 -0.618 -4.257
H -2.440 0.235 4.192
C -0.841 -0.802 3.180
C -1.969 1.117 2.300
H -1.308 1.847 0.408
H 0.730 -1.600 1.935
C -0.039 -0.851 2.049

Rotational constants (GHz): 1.581, 0.316, 0.270

### O=C(NCCO)c1cccc([N+](=O)[O-])c1, C9H10N2O4

25
C9H10N2O4
C -0.023 -0.837 0.227
H 0.252 1.122 -1.365
O -2.125 0.228 0.473
O 4.362 -2.485 0.446
H -1.582 -2.150 0.848
H -2.944 1.912 0.682
H -1.073 3.453 0.414
C 2.187 -1.730 0.347
C -1.934 3.270 -0.239
C -1.520 2.292 -1.334
H -0.986 2.829 -2.116
H 1.787 0.263 -0.269
N -0.624 1.229 -0.889
C 0.348 -3.103 0.980
H -2.420 1.854 -1.769
C -0.516 -2.052 0.701
H -0.043 -4.043 1.338
C 1.347 -0.669 0.053
C 1.719 -2.950 0.805
O 4.018 -0.464 -0.254
H -2.204 4.216 -0.708
H 2.416 -3.744 1.020
C -1.016 0.251 -0.049
O -3.061 2.853 0.492
N 3.634 -1.546 0.167

Rotational constants (GHz): 1.290, 0.287, 0.243

### O=C(NCCl)c1cccc(C(F)(F)F)c1, C9H7ClF3NO

22
C9H7ClF3NO
C 0.155 0.546 -0.401
C -0.321 -0.273 0.620
F -0.378 3.399 -1.957
H 1.055 -1.764 -0.944
C 0.317 -3.708 -0.751
C -0.243 2.491 0.974
H -0.189 -4.237 0.046
C -0.723 1.672 1.988
N 0.459 -2.346 -0.386
C 0.190 1.922 -0.219
H -0.206 3.563 1.103
Cl -0.691 -3.917 -2.233
O -1.205 -2.409 1.150
F 1.431 3.807 -0.870
H -1.155 -0.357 2.579
H -1.064 2.109 2.915
H 0.470 0.138 -1.351
C -0.418 -1.760 0.491
F 1.354 2.156 -2.254
C -0.770 0.296 1.810
C 0.653 2.820 -1.329
H 1.278 -4.150 -0.981

Rotational constants (GHz): 0.860, 0.263, 0.215

### O=C(NCCl)c1cccc(CO)c1, C9H10ClNO2

23
C9H10ClNO2
H 0.366 -0.868 2.069
H -0.830 2.968 -2.219
H 2.053 -0.571 -3.285
O 1.897 -2.089 -1.872
C -0.583 0.623 0.212
H 3.005 -0.424 -1.812
H 0.740 -1.090 0.116
H 1.068 -2.404 -2.239
C -1.032 1.757 -0.464
Cl -1.849 -2.599 3.322
C -1.229 0.310 1.522
N -0.499 -0.469 2.385
C -1.084 -0.979 3.567
O -2.322 0.748 1.824
H -1.813 2.351 -0.015
C 2.031 -0.718 -2.202
H -0.338 -1.121 4.339
C 0.953 0.148 -1.598
C 0.405 -0.178 -0.359
C 0.503 1.287 -2.259
H -1.875 -0.313 3.888
H 0.917 1.541 -3.226
C -0.483 2.091 -1.693

Rotational constants (GHz): 1.070, 0.372, 0.289

### O=C(NCCl)c1cccc(S)c1, C8H8ClNOS

20
C8H8ClNOS
H 0.052 -0.231 3.416
H 0.785 -2.175 -0.422
H 0.037 2.230 3.327
Cl -1.112 -3.795 -2.211
C -0.157 -0.545 -1.250
H 0.052 -2.037 -3.265
H 1.146 -3.257 -2.536
C -0.069 2.312 1.180
H -0.199 2.043 -0.961
O -0.650 -0.044 -2.241
C 0.267 -2.642 -2.393
H -0.049 -1.557 1.347
C -0.024 -0.478 1.286
N 0.413 -1.793 -1.271
C -0.124 1.568 0.007
S -0.088 4.073 1.190
H -0.213 4.226 -0.131
C -0.089 0.176 0.058
C 0.018 0.269 2.459
C 0.003 1.655 2.411

Rotational constants (GHz): 1.954, 0.283, 0.256